Bonds broken and formed (calculated, gas phase, 298.15 K, bond dissociation enthalpies in kcal/mol, ±0.6 kcal/mol)

Cc1ccc(-c2cccc(CCl)c2)cc1 + hydrogen ([H][H]) → (4-methylphenyl)benzene (Cc1ccc(-c2ccccc2)cc1) + chloromethane (CCl): ΔH -6.7 kcal/mol
  broken: C-C in Cc1ccc(-c2cccc(CCl)c2)cc1 100.8, H-H in hydrogen ([H][H]) 104.1
  formed: C-H in (4-methylphenyl)benzene (Cc1ccc(-c2ccccc2)cc1) 112.5, C-H in chloromethane (CCl) 99.1